Calculated deprotonation enthalpies (isolated molecules, 298.15 K, from a machine-learned potential, ±0.5 kcal/mol)

**CS(=O)(=O)c1cccc(Br)n1**

ion formed: atom | deprotonation enthalpy (kcal/mol)
[CH2-]S(=O)(=O)c1cccc(Br)n1: C | 358.3

**C=CNC(C=C)C(F)(F)F**

C=C[N-]C(C=C)C(F)(F)F: N | 357.2

**CC(=O)OC1CCC=CC1CCO**

[CH2-]C(=O)OC1CCC=CC1CCO: C | 361.5

**CC(=O)OC(NC(=O)c1ccccc1)C(N)=O**

CC(=O)OC([N-]C(=O)c1ccccc1)C(N)=O: N | 337.0
CC(=O)OC(NC(=O)c1ccccc1)C([NH-])=O: N | 347.0
[CH2-]C(=O)OC(NC(=O)c1ccccc1)C(N)=O: C | 356.0
CC(=O)O[C-](NC(=O)c1ccccc1)C(N)=O: C | 364.3

**CS(=O)CC=N**

CS(=O)[CH-]C=N: C | 352.3
[CH2-]S(=O)CC=N: C | 369.7